## Conformers, computed (gas phase, atoms numbered as in the SMILES, hydrogens last, ±0.004 eV)

### C(=C/C1CCC1)/C=N/c1cccs1

| conformer | shape | energy above the lowest (eV) |
| --- | --- | --- |
| 1 | C1-C2-C3-C4 128°; C2-C1-C7-N8 180°; C7-N8-C9-C10 -32° | 0.000 |
| 2 | C1-C2-C3-C4 -176°; C2-C1-C7-N8 179°; C7-N8-C9-C10 31° | 0.085 |
| 3 | C1-C2-C3-C4 130°; C2-C1-C7-N8 179°; C7-N8-C9-C10 -91° | 0.110 |
| 4 | C1-C2-C3-C4 53°; C2-C1-C7-N8 -178°; C7-N8-C9-C10 -31° | 0.119 |

### C(/C=C/[C@H]1CO1)=N/C1CCC1

| conformer | shape | energy above the lowest (eV) |
| --- | --- | --- |
| 1 | N7-C1-C2-C3 178°; C2-C3-C4-C5 150°; C1-N7-C8-C9 179° | 0.000 |
| 2 | N7-C1-C2-C3 179°; C2-C3-C4-C5 -69°; C1-N7-C8-C9 80° | 0.008 |
| 3 | N7-C1-C2-C3 178°; C2-C3-C4-C5 -68°; C1-N7-C8-C9 -76° | 0.010 |
| 4 | N7-C1-C2-C3 -180°; C2-C3-C4-C5 -66°; C1-N7-C8-C9 84° | 0.066 |
| 5 | N7-C1-C2-C3 -180°; C2-C3-C4-C5 -67°; C1-N7-C8-C9 175° | 0.066 |